# Acidities, computed (isolated molecules, 298.15 K, from a machine-learned potential, ±0.6 kcal/mol)

## CC(=O)c1cccc(NCS)c1

| ion formed | atom | deprotonation enthalpy (kcal/mol) |
| --- | --- | --- |
| CC(=O)c1cccc(NC[S-])c1 | S | 340.9 |
| CC(=O)c1cccc([N-]CS)c1 | N | 350.8 |
| [CH2-]C(=O)c1cccc(NCS)c1 | C | 360.4 |

## CC(C)(C)CNc1cccc(C(F)(F)F)c1

| ion formed | atom | deprotonation enthalpy (kcal/mol) |
| --- | --- | --- |
| CC(C)(C)C[N-]c1cccc(C(F)(F)F)c1 | N | 352.0 |

## CC(C)(C)CNc1cccc(C(N)=O)c1

| ion formed | atom | deprotonation enthalpy (kcal/mol) |
| --- | --- | --- |
| CC(C)(C)C[N-]c1cccc(C(N)=O)c1 | N | 354.4 |
| CC(C)(C)CNc1cccc(C([NH-])=O)c1 | N | 356.0 |

## CC(C)(C)CNc1cccc(C2CC2)c1

| ion formed | atom | deprotonation enthalpy (kcal/mol) |
| --- | --- | --- |
| CC(C)(C)C[N-]c1cccc(C2CC2)c1 | N | 360.3 |

## CC(C)(C)CNc1cccc(CO)c1

| ion formed | atom | deprotonation enthalpy (kcal/mol) |
| --- | --- | --- |
| CC(C)(C)C[N-]c1cccc(CO)c1 | N | 356.6 |
| CC(C)(C)CNc1cccc(C[O-])c1 | O | 370.2 |

## CC(C)(C)CNc1cccc(F)c1

| ion formed | atom | deprotonation enthalpy (kcal/mol) |
| --- | --- | --- |
| CC(C)(C)C[N-]c1cccc(F)c1 | N | 355.8 |